## Computed enthalpies of homolysis (isolated molecules, 298.15 K, some bonds left out, ±1.9 kJ/mol)

### C1CCOCSCC1

| bond | radicals formed | enthalpy of homolysis (kJ/mol) |
| --- | --- | --- |
| C-H | [CH]1CCCCOCS1 + [H] | 389.6 |
| C-H | [CH]1OCCCCCS1 + [H] | 389.7 |
| C-H | [CH]1CCCSCOC1 + [H] | 395.4 |
| C-H | [CH]1CCCCSCO1 + [H] | 395.7 |
| C-H | [CH]1CCCOCSC1 + [H] | 396.3 |
| C-H | [CH]1CCOCSCC1 + [H] | 401.8 |

### CCCOC(=O)CC#N

| bond | radicals formed | enthalpy of homolysis (kJ/mol) |
| --- | --- | --- |
| C-C | CCCO[C]=O + [CH2]C#N | 347.4 |
| C-C | [CH2]C + [CH2]OC(=O)CC#N | 379.7 |
| C-H | CCCOC(=O)[CH]C#N + [H] | 381.8 |
| C-C | [CH3] + [CH2]COC(=O)CC#N | 381.9 |
| C-O | [CH2]CC + N#CCC([O])=O | 388.3 |
| C-H | CC[CH]OC(=O)CC#N + [H] | 413.8 |
| C-H | C[CH]COC(=O)CC#N + [H] | 416.4 |
| C-O | CCC[O] + N#CC[C]=O | 425.0 |
| C-H | [CH2]CCOC(=O)CC#N + [H] | 426.7 |
| C-C | [CH2]C(=O)OCCC + [C]#N | 475.8 |

### C#CCC1OC1CC

| bond | radicals formed | enthalpy of homolysis (kJ/mol) |
| --- | --- | --- |
| C-C | C#C[CH2] + CCC1[CH]O1 | 354.1 |
| C-H | C#C[CH]C1OC1CC + [H] | 366.5 |
| C-C | C#CCC1OC1[CH2] + [CH3] | 367.2 |
| C-C | C#CCC1[CH]O1 + [CH2]C | 403.1 |
| C-H | C#CCC1OC1C[CH2] + [H] | 425.7 |
| C-H | C#CCC1O[C]1CC + [H] | 430.1 |
| C-H | C#CC[C]1OC1CC + [H] | 433.1 |
| C-C | [C]#C + [CH2]C1OC1CC | 511.9 |
| C-H | [C]#CCC1OC1CC + [H] | 558.3 |

### OCc1nc(S)co1

| bond | radicals formed | enthalpy of homolysis (kJ/mol) |
| --- | --- | --- |
| S-H | OCc1nc([S])co1 + [H] | 329.8 |
| C-O | [OH] + [CH2]c1nc(S)co1 | 336.8 |
| C-H | O[CH]c1nc(S)co1 + [H] | 340.8 |
| C-S | OCc1n[c]co1 + [SH] | 391.4 |
| O-H | [O]Cc1nc(S)co1 + [H] | 450.9 |
| C-C | [CH2]O + Sc1co[c]n1 | 453.2 |
| C-H | OCc1nc(S)[c]o1 + [H] | 513.0 |

### C=CC(N)CC1CCC1

| bond | radicals formed | enthalpy of homolysis (kJ/mol) |
| --- | --- | --- |
| C-C | C=C[CH]N + [CH2]C1CCC1 | 281.3 |
| C-N | C=C[CH]CC1CCC1 + [NH2] | 302.5 |
| C-H | C=C[C](N)CC1CCC1 + [H] | 321.2 |
| C-C | [CH2]C(N)C=C + [CH]1CCC1 | 380.4 |
| C-C | [CH]=C + N[CH]CC1CCC1 | 393.5 |
| C-H | C=CC(N)C[C]1CCC1 + [H] | 414.5 |
| C-H | C=CC(N)[CH]C1CCC1 + [H] | 415.2 |
| C-H | C=CC(N)CC1C[CH]C1 + [H] | 418.5 |
| C-H | C=CC(N)CC1[CH]CC1 + [H] | 420.8 |
| N-H | C=CC([NH])CC1CCC1 + [H] | 422.9 |
| C-H | C=[C]C(N)CC1CCC1 + [H] | 452.0 |
| C-H | [CH]=CC(N)CC1CCC1 + [H] | 465.2 |

### CCC(O)CCl

| bond | radicals formed | enthalpy of homolysis (kJ/mol) |
| --- | --- | --- |
| C-C | [CH2]C + O[CH]CCl | 358.6 |
| C-Cl | [CH2]C(O)CC + [Cl] | 362.4 |
| C-C | CC[CH]O + [CH2]Cl | 365.2 |
| C-C | [CH3] + [CH2]C(O)CCl | 379.5 |
| C-H | CC[C](O)CCl + [H] | 390.8 |
| C-O | CC[CH]CCl + [OH] | 400.0 |
| C-H | CCC(O)[CH]Cl + [H] | 415.8 |
| C-H | C[CH]C(O)CCl + [H] | 418.1 |
| C-H | [CH2]CC(O)CCl + [H] | 424.7 |
| O-H | CCC([O])CCl + [H] | 450.9 |

### N#Cn1cncn1

| bond | radicals formed | enthalpy of homolysis (kJ/mol) |
| --- | --- | --- |
| C-N | [C]#N + C1=NC=N[N]1 | 459.8 |
| C-H | N#Cn1cn[c]n1 + [H] | 500.9 |
| C-H | N#Cn1[c]ncn1 + [H] | 502.4 |

### NC(=O)C1COC(N)C1

| bond | radicals formed | enthalpy of homolysis (kJ/mol) |
| --- | --- | --- |
| C-C | N[C]=O + NC1C[CH]CO1 | 360.7 |
| C-N | NC(=O)C1C[CH]OC1 + [NH2] | 370.8 |
| C-H | NC(=O)[C]1COC(N)C1 + [H] | 388.8 |
| C-H | NC(=O)C1[CH]OC(N)C1 + [H] | 389.7 |
| C-H | N[C]1CC(C(N)=O)CO1 + [H] | 389.9 |
| C-H | NC(=O)C1[CH]C(N)OC1 + [H] | 413.8 |
| C-N | [NH2] + NC1CC([C]=O)CO1 | 420.3 |
| N-H | [NH]C1CC(C(N)=O)CO1 + [H] | 432.5 |
| N-H | [NH]C(=O)C1COC(N)C1 + [H] | 474.3 |